## Vibrations of NC(=O)Nc1nccnn1, C4H5N5O, computed (isolated molecules, harmonic)

Vibrational wavenumbers, cm⁻¹: 66, 72, 183, 201, 326, 371, 388, 401, 546, 585, 616, 644, 680, 721, 775, 818, 874, 882, 994, 1001, 1038, 1070, 1133, 1141, 1198, 1312, 1389, 1414, 1448, 1539, 1588, 1614, 1620, 1798, 3182, 3221, 3528, 3629, 3730
Zero-point energy: 2.959 eV
Entropy at 298.15 K (vibrations below 60 cm^-1 counted as 60): 380.3 J/(mol K)
Rotational constants (GHz): 3.899, 0.867, 0.710